# Conformers (computed, isolated molecules, atoms numbered as in the SMILES, hydrogens last, machine-learned potential, ±0.4 kJ/mol)

## C=C[C@@H]1CC[C@H](S(C)(=O)=O)CN[C@@]1(N)CC

{"conformer": "1", "shape": "C1-C2-C3-C4 -127°; C5-C6-S7-C8 -54°; N12-C13-N14-H32 179°; N12-C13-C15-C16 -55°", "relative_energy_kj_per_mol": 0.0}
{"conformer": "2", "shape": "C1-C2-C3-C4 -128°; C5-C6-S7-C8 61°; N12-C13-N14-H32 52°; N12-C13-C15-C16 -61°; hydrogen bond N12-H···O9 2.26 Å", "relative_energy_kj_per_mol": 5.0}
{"conformer": "3", "shape": "C1-C2-C3-C4 24°; C5-C6-S7-C8 -58°; N12-C13-N14-H32 66°; N12-C13-C15-C16 -60°", "relative_energy_kj_per_mol": 8.1}
{"conformer": "4", "shape": "C1-C2-C3-C4 -125°; C5-C6-S7-C8 -60°; N12-C13-N14-H32 53°; N12-C13-C15-C16 -64°", "relative_energy_kj_per_mol": 8.7}
{"conformer": "5", "shape": "C1-C2-C3-C4 23°; C5-C6-S7-C8 -59°; N12-C13-N14-H32 62°; N12-C13-C15-C16 66°", "relative_energy_kj_per_mol": 10.5}

## C=C[C@@H]1CC[C@H](S(C)(=O)=O)CN[C@]1(N)CC

{"conformer": "1", "shape": "C1-C2-C3-C4 -129°; C5-C6-S7-C8 -54°; N12-C13-N14-H32 59°; N12-C13-C15-C16 50°", "relative_energy_kj_per_mol": 0.0}
{"conformer": "2", "shape": "C1-C2-C3-C4 10°; C5-C6-S7-C8 68°; N12-C13-N14-H32 -178°; N12-C13-C15-C16 47°", "relative_energy_kj_per_mol": 6.3}
{"conformer": "3", "shape": "C1-C2-C3-C4 5°; C5-C6-S7-C8 176°; N12-C13-N14-H32 47°; N12-C13-C15-C16 48°", "relative_energy_kj_per_mol": 8.1}
{"conformer": "4", "shape": "C1-C2-C3-C4 4°; C5-C6-S7-C8 61°; N12-C13-N14-H32 -50°; N12-C13-C15-C16 59°; hydrogen bond N12-H···O10 2.26 Å", "relative_energy_kj_per_mol": 8.2}
{"conformer": "5", "shape": "C1-C2-C3-C4 11°; C5-C6-S7-C8 -58°; N12-C13-N14-H32 62°; N12-C13-C15-C16 46°", "relative_energy_kj_per_mol": 9.6}

## C=C[C@@H]1CC[C@@H](S[C@@H](O)C=O)[C@@H](OCC)[C@@H]1OC

{"conformer": "1", "shape": "C1-C2-C3-C4 1°; C5-C6-S7-C8 -108°; C6-S7-C8-O9 -60°; S7-C8-O9-H29 112°; S7-C8-C10-O11 -114°; C2 on C3 equatorial; S7 on C6 equatorial; O13 on C12 axial; O17 on C16 axial; hydrogen bond O9-H···O11 2.04 Å", "relative_energy_kj_per_mol": 0.0}
{"conformer": "2", "shape": "C1-C2-C3-C4 -120°; C5-C6-S7-C8 -88°; C6-S7-C8-O9 73°; S7-C8-O9-H29 100°; S7-C8-C10-O11 -115°; C2 on C3 equatorial; S7 on C6 equatorial; O13 on C12 axial; O17 on C16 axial; hydrogen bond O9-H···O11 2.09 Å", "relative_energy_kj_per_mol": 4.7}
{"conformer": "3", "shape": "C1-C2-C3-C4 -122°; C5-C6-S7-C8 -88°; C6-S7-C8-O9 73°; S7-C8-O9-H29 101°; S7-C8-C10-O11 -115°; C2 on C3 equatorial; S7 on C6 equatorial; O13 on C12 axial; O17 on C16 axial; hydrogen bond O9-H···O11 2.09 Å", "relative_energy_kj_per_mol": 6.2}
{"conformer": "4", "shape": "C1-C2-C3-C4 -108°; C5-C6-S7-C8 -151°; C6-S7-C8-O9 71°; S7-C8-O9-H29 95°; S7-C8-C10-O11 -113°; C2 on C3 axial; S7 on C6 axial; O13 on C12 equatorial; O17 on C16 equatorial; hydrogen bond O9-H···O11 2.14 Å", "relative_energy_kj_per_mol": 9.0}
{"conformer": "5", "shape": "C1-C2-C3-C4 1°; C5-C6-S7-C8 55°; C6-S7-C8-O9 126°; S7-C8-O9-H29 -48°; S7-C8-C10-O11 102°; C2 on C3 equatorial; S7 on C6 equatorial; O13 on C12 axial; O17 on C16 axial", "relative_energy_kj_per_mol": 18.8}

## C=C[C@@H]1CC[C@@H](S[C@@H](O)C=O)[C@H](OCC)[C@@H]1OC

{"conformer": "1", "shape": "C1-C2-C3-C4 1°; C5-C6-S7-C8 -149°; C6-S7-C8-O9 -72°; S7-C8-O9-H29 46°; S7-C8-C10-O11 -106°; C2 on C3 equatorial; S7 on C6 equatorial; O13 on C12 equatorial; O17 on C16 axial; hydrogen bond O9-H···O13 1.81 Å", "relative_energy_kj_per_mol": 0.0}
{"conformer": "2", "shape": "C1-C2-C3-C4 -117°; C5-C6-S7-C8 -145°; C6-S7-C8-O9 -69°; S7-C8-O9-H29 45°; S7-C8-C10-O11 -105°; C2 on C3 equatorial; S7 on C6 equatorial; O13 on C12 equatorial; O17 on C16 axial; hydrogen bond O9-H···O13 1.84 Å", "relative_energy_kj_per_mol": 0.9}
{"conformer": "3", "shape": "C1-C2-C3-C4 -119°; C5-C6-S7-C8 -56°; C6-S7-C8-O9 86°; S7-C8-O9-H29 102°; S7-C8-C10-O11 -115°; C2 on C3 equatorial; S7 on C6 equatorial; O13 on C12 equatorial; O17 on C16 axial; hydrogen bond O9-H···O11 2.08 Å", "relative_energy_kj_per_mol": 10.1}
{"conformer": "4", "shape": "C1-C2-C3-C4 -117°; C5-C6-S7-C8 -126°; C6-S7-C8-O9 159°; S7-C8-O9-H29 107°; S7-C8-C10-O11 -112°; C2 on C3 equatorial; S7 on C6 equatorial; O13 on C12 equatorial; O17 on C16 axial; hydrogen bond O9-H···O11 2.02 Å", "relative_energy_kj_per_mol": 13.9}
{"conformer": "5", "shape": "C1-C2-C3-C4 125°; C5-C6-S7-C8 -143°; C6-S7-C8-O9 -72°; S7-C8-O9-H29 35°; S7-C8-C10-O11 19°; C2 on C3 equatorial; S7 on C6 equatorial; O13 on C12 equatorial; O17 on C16 axial; hydrogen bond O9-H···O13 1.79 Å", "relative_energy_kj_per_mol": 14.6}

## C=C[C@@H]1CC[C@H](S[C@@H](O)C=O)[C@@H](OCC)[C@@H]1OC

{"conformer": "1", "shape": "C1-C2-C3-C4 -1°; C5-C6-S7-C8 99°; C6-S7-C8-O9 -54°; S7-C8-O9-H29 109°; S7-C8-C10-O11 -111°; C2 on C3 equatorial; S7 on C6 axial; O13 on C12 axial; O17 on C16 axial; hydrogen bond O9-H···O11 2.07 Å", "relative_energy_kj_per_mol": 0.0}
{"conformer": "2", "shape": "C1-C2-C3-C4 -121°; C5-C6-S7-C8 91°; C6-S7-C8-O9 65°; S7-C8-O9-H29 98°; S7-C8-C10-O11 -114°; C2 on C3 equatorial; S7 on C6 axial; O13 on C12 axial; O17 on C16 axial; hydrogen bond O9-H···O11 2.10 Å", "relative_energy_kj_per_mol": 5.4}
{"conformer": "3", "shape": "C1-C2-C3-C4 0°; C5-C6-S7-C8 90°; C6-S7-C8-O9 65°; S7-C8-O9-H29 98°; S7-C8-C10-O11 -114°; C2 on C3 equatorial; S7 on C6 axial; O13 on C12 axial; O17 on C16 axial; hydrogen bond O9-H···O11 2.11 Å", "relative_energy_kj_per_mol": 5.6}
{"conformer": "4", "shape": "C1-C2-C3-C4 0°; C5-C6-S7-C8 90°; C6-S7-C8-O9 65°; S7-C8-O9-H29 98°; S7-C8-C10-O11 -114°; C2 on C3 equatorial; S7 on C6 axial; O13 on C12 axial; O17 on C16 axial; hydrogen bond O9-H···O11 2.11 Å", "relative_energy_kj_per_mol": 9.0}
{"conformer": "5", "shape": "C1-C2-C3-C4 -117°; C5-C6-S7-C8 120°; C6-S7-C8-O9 -61°; S7-C8-O9-H29 119°; S7-C8-C10-O11 -122°; hydrogen bond O9-H···O11 2.01 Å", "relative_energy_kj_per_mol": 10.1}

## C=C[C@@H]1CC[C@@]1(C=C)CCO

{"conformer": "1", "shape": "C1-C2-C3-C4 -134°; C5-C6-C7-C8 6°; C5-C6-C9-C10 -71°; C6-C9-C10-O11 175°; C9-C10-O11-H27 177°", "relative_energy_kj_per_mol": 0.0}
{"conformer": "2", "shape": "C1-C2-C3-C4 -129°; C5-C6-C7-C8 -150°; C5-C6-C9-C10 171°; C6-C9-C10-O11 -66°; C9-C10-O11-H27 68°", "relative_energy_kj_per_mol": 4.1}
{"conformer": "3", "shape": "C1-C2-C3-C4 -129°; C5-C6-C7-C8 148°; C5-C6-C9-C10 -61°; C6-C9-C10-O11 175°; C9-C10-O11-H27 65°", "relative_energy_kj_per_mol": 5.9}
{"conformer": "4", "shape": "C1-C2-C3-C4 -133°; C5-C6-C7-C8 155°; C5-C6-C9-C10 -68°; C6-C9-C10-O11 67°; C9-C10-O11-H27 -178°", "relative_energy_kj_per_mol": 6.2}